Conformers, calculated (gas phase, atoms numbered as in the SMILES, hydrogens last, from a machine-learned potential, ±0.004 eV)

CC(=O)NCNC(=O)[C@H](N)C(C)(C)C

conformer	shape	ΔE (eV)
1	C1-C2-N4-C5 173°; C2-N4-C5-N6 -73°; N4-C5-N6-C7 -67°; C5-N6-C7-O8 -8°; N6-C7-C9-N10 19°	0.000
2	C1-C2-N4-C5 168°; C2-N4-C5-N6 -70°; N4-C5-N6-C7 -65°; C5-N6-C7-O8 -6°; N6-C7-C9-N10 -7°	0.060
3	C1-C2-N4-C5 -171°; C2-N4-C5-N6 71°; N4-C5-N6-C7 66°; C5-N6-C7-O8 8°; N6-C7-C9-N10 -135°	0.070
4	C1-C2-N4-C5 173°; C2-N4-C5-N6 -70°; N4-C5-N6-C7 -70°; C5-N6-C7-O8 -7°; N6-C7-C9-N10 -131°	0.086
5	C1-C2-N4-C5 -18°; C2-N4-C5-N6 -75°; N4-C5-N6-C7 -65°; C5-N6-C7-O8 -9°; N6-C7-C9-N10 20°	0.169

CC(C)(C)/C=C/C(=O)CC1CCC1

conformer	shape	ΔE (eV)
1	C1-C2-C5-C6 0°; C5-C6-C7-O8 179°; C6-C7-C9-C10 -178°; C7-C9-C10-C11 70°	0.000
2	C1-C2-C5-C6 -120°; C5-C6-C7-O8 3°; C6-C7-C9-C10 -176°; C7-C9-C10-C11 71°	0.010
3	C1-C2-C5-C6 1°; C5-C6-C7-O8 179°; C6-C7-C9-C10 -79°; C7-C9-C10-C11 -168°	0.015
4	C1-C2-C5-C6 -119°; C5-C6-C7-O8 180°; C6-C7-C9-C10 -97°; C7-C9-C10-C11 71°	0.025

CC(C)(C)/C=C\C(=O)CC1CCC1

conformer	shape	ΔE (eV)
1	C1-C2-C5-C6 -54°; C5-C6-C7-O8 -15°; C6-C7-C9-C10 -174°; C7-C9-C10-C11 70°	0.000
2	C1-C2-C5-C6 -176°; C5-C6-C7-O8 -9°; C6-C7-C9-C10 -179°; C7-C9-C10-C11 69°	0.000
3	C1-C2-C5-C6 175°; C5-C6-C7-O8 10°; C6-C7-C9-C10 -179°; C7-C9-C10-C11 176°	0.002
4	C1-C2-C5-C6 71°; C5-C6-C7-O8 -17°; C6-C7-C9-C10 178°; C7-C9-C10-C11 -174°	0.037
5	C1-C2-C5-C6 76°; C5-C6-C7-O8 -30°; C6-C7-C9-C10 -75°; C7-C9-C10-C11 -169°	0.040

Cc1cc(C)c(C(=O)O/C=C\c2ccccc2)cc1/C=N\O

conformer	shape	ΔE (eV)
1	C4-C6-C7-O8 -18°; C6-C7-O9-C10 176°; C7-O9-C10-C11 173°; C10-C11-C12-C13 -10°; C18-C19-C20-N21 21°	0.000
2	C4-C6-C7-O8 -9°; C6-C7-O9-C10 176°; C7-O9-C10-C11 -178°; C10-C11-C12-C13 -18°; C18-C19-C20-N21 -10°	0.011
3	C4-C6-C7-O8 12°; C6-C7-O9-C10 -176°; C7-O9-C10-C11 -180°; C10-C11-C12-C13 21°; C18-C19-C20-N21 125°	0.069
4	C4-C6-C7-O8 -150°; C6-C7-O9-C10 -176°; C7-O9-C10-C11 -173°; C10-C11-C12-C13 22°; C18-C19-C20-N21 -27°	0.112

CCO[C@]12C[C@@H](C)CS[C@H]1C2

conformer	shape	ΔE (eV)
1	C1-C2-O3-C4 178°; C2-O3-C4-C5 71°	0.000
2	C1-C2-O3-C4 178°; C2-O3-C4-C5 -82°	0.008
3	C1-C2-O3-C4 173°; C2-O3-C4-C5 64°	0.018
4	C1-C2-O3-C4 -174°; C2-O3-C4-C5 -71°	0.051

NC(=O)OCCn1cnc(N)n1

conformer	shape	ΔE (eV)
1	H13-N1-C2-O3 13°; N1-C2-O4-C5 -176°; C2-O4-C5-C6 77°; O4-C5-C6-N7 60°; C5-C6-N7-C8 -105°	0.000
2	H13-N1-C2-O3 -13°; N1-C2-O4-C5 180°; C2-O4-C5-C6 -78°; O4-C5-C6-N7 -176°; C5-C6-N7-C8 -108°	0.042
3	H13-N1-C2-O3 15°; N1-C2-O4-C5 178°; C2-O4-C5-C6 180°; O4-C5-C6-N7 64°; C5-C6-N7-C8 -104°	0.049
4	H13-N1-C2-O3 15°; N1-C2-O4-C5 179°; C2-O4-C5-C6 -180°; O4-C5-C6-N7 64°; C5-C6-N7-C8 -106°	0.050
5	H13-N1-C2-O3 -160°; N1-C2-O4-C5 -174°; C2-O4-C5-C6 73°; O4-C5-C6-N7 53°; C5-C6-N7-C8 91°	0.071